Heats of reaction (calculated, gas phase, 298.15 K, ±3 kJ/mol):

reaction	type	reaction enthalpy (kJ/mol)	Gibbs energy of reaction (kJ/mol)
c1ncc2ocnc2n1 + chlorine (ClCl) -> Clc1ncc2ocnc2n1 + hydrogen chloride (Cl)	chlorination of the aromatic ring	-119	-117
c1ncc2ocnc2n1 + chlorine (ClCl) -> Clc1ncnc2ncoc12 + hydrogen chloride (Cl)	chlorination of the aromatic ring	-122	-120
c1ncc2oncc2n1 + chlorine (ClCl) -> Clc1noc2cncnc12 + hydrogen chloride (Cl)	chlorination of the aromatic ring	-104	-102
c1ncc2oncc2n1 + nitric acid (O[N+](=O)[O-]) -> O=[N+]([O-])c1ncc2oncc2n1 + water (O)	nitration of the aromatic ring with nitric acid	-95	-90
c1ncc2sccc2n1 + chlorine (ClCl) -> Clc1ncnc2ccsc12 + hydrogen chloride (Cl)	chlorination of the aromatic ring	-131	-129
c1ncc2sccc2n1 + nitric acid (O[N+](=O)[O-]) -> O=[N+]([O-])c1csc2cncnc12 + water (O)	nitration of the aromatic ring with nitric acid	-93	-87
c1ncc2scnc2n1 + nitric acid (O[N+](=O)[O-]) -> O=[N+]([O-])c1ncc2scnc2n1 + water (O)	nitration of the aromatic ring with nitric acid	-98	-93
c1ncc2scnc2n1 + chlorine (ClCl) -> Clc1ncnc2ncsc12 + hydrogen chloride (Cl)	chlorination of the aromatic ring	-129	-127
c1nnc2c(n1)CC2 + chlorine (ClCl) -> Clc1nnc2c(n1)CC2 + hydrogen chloride (Cl)	chlorination of the aromatic ring	-118	-116
c1nnc2c(n1)CC2 + nitric acid (O[N+](=O)[O-]) -> O=[N+]([O-])c1nnc2c(n1)CC2 + water (O)	nitration of the aromatic ring with nitric acid	-90	-85
c1nnc2c(n1)CCO2 + chlorine (ClCl) -> Clc1nnc2c(n1)CCO2 + hydrogen chloride (Cl)	chlorination of the aromatic ring	-115	-113
c1nnc2c(n1)CCO2 + chlorine (ClCl) -> ClC1COc2nncnc21 + hydrogen chloride (Cl)	chlorination of a saturated carbon	-108	-106
c1nnc2c(n1)SCC2 + nitric acid (O[N+](=O)[O-]) -> O=[N+]([O-])c1nnc2c(n1)SCC2 + water (O)	nitration of the aromatic ring with nitric acid	-91	-86
c1nnc2c(n1)SCC2 + chlorine (ClCl) -> ClC1Cc2nncnc2S1 + hydrogen chloride (Cl)	chlorination of a saturated carbon	-115	-113
c1nnc2ccoc2n1 + nitric acid (O[N+](=O)[O-]) -> O=[N+]([O-])c1cc2nncnc2o1 + water (O)	nitration of the aromatic ring with nitric acid	-85	-80
c1nnc2ccoc2n1 + chlorine (ClCl) -> Clc1nnc2ccoc2n1 + hydrogen chloride (Cl)	chlorination of the aromatic ring	-115	-113
c1nnc2cnsc2n1 + nitric acid (O[N+](=O)[O-]) -> O=[N+]([O-])c1nsc2ncnnc12 + water (O)	nitration of the aromatic ring with nitric acid	-78	-74
c1nnc2cnsc2n1 + chlorine (ClCl) -> Clc1nsc2ncnnc12 + hydrogen chloride (Cl)	chlorination of the aromatic ring	-114	-112
c1nnc2ncsc2n1 + nitric acid (O[N+](=O)[O-]) -> O=[N+]([O-])c1nc2nncnc2s1 + water (O)	nitration of the aromatic ring with nitric acid	-86	-81
c1nnc2ncsc2n1 + chlorine (ClCl) -> Clc1nnc2ncsc2n1 + hydrogen chloride (Cl)	chlorination of the aromatic ring	-115	-113
c1nnc2nocc2n1 + nitric acid (O[N+](=O)[O-]) -> O=[N+]([O-])c1nnc2nocc2n1 + water (O)	nitration of the aromatic ring with nitric acid	-81	-76
c1nnc2nocc2n1 + chlorine (ClCl) -> Clc1onc2nncnc12 + hydrogen chloride (Cl)	chlorination of the aromatic ring	-105	-103
c1nnc2nscc2n1 + nitric acid (O[N+](=O)[O-]) -> O=[N+]([O-])c1nnc2nscc2n1 + water (O)	nitration of the aromatic ring with nitric acid	-86	-81
c1nnc2nscc2n1 + chlorine (ClCl) -> Clc1snc2nncnc12 + hydrogen chloride (Cl)	chlorination of the aromatic ring	-99	-98